Electron affinities of radicals (computed, gas phase, 298.15 K, ±0.7 kcal/mol)

radical	anion	electron affinity (kcal/mol)
COC(=O)c1cccc2ccc([NH])cc12	COC(=O)c1cccc2ccc([NH-])cc12	48.9
COC(=O)c1cccc2ccc([N]C(C)=O)cc12	COC(=O)c1cccc2ccc([N-]C(C)=O)cc12	66.1
[CH2]C(=O)Nc1ccc2cccc(C(=O)OC)c2c1	[CH2-]C(=O)Nc1ccc2cccc(C(=O)OC)c2c1	50.3